## Computed tautomers (gas phase, 298.15 K, ±1.2 kJ/mol)

| tautomer A | tautomer B | ΔH (A to B) (kJ/mol) | ΔG (A to B) (kJ/mol) |
| --- | --- | --- | --- |
| Cc1ncc[nH]1 | C=C1NC=CN1 | 115 | 116 |